# Tautomeric equilibria (computed, isolated molecules, 298.15 K, ±3 kJ/mol)

tautomer A               tautomer B             ΔH (A to B) (kJ/mol)  ΔG (A to B) (kJ/mol)
CC=C1C=CNC(c2ccccc2)=N1  CCc1ccnc(-c2ccccc2)n1  -80.7                 -79.1
CC=C1C=CN=C(c2ccccc2)N1  CCc1ccnc(-c2ccccc2)n1  -75.6                 -74.1